Computed isomers (gas phase, 298.15 K):

C11H11F3 (±0.01 eV)

isomer	enthalpy above the lowest of these (eV)
C/C=C/Cc1ccc(C(F)(F)F)cc1	0.000
C/C=C\Cc1ccc(C(F)(F)F)cc1	0.053

C15H16O2 (±0.03 eV)

isomer	enthalpy above the lowest of these (eV)
CC(=O)O[C@H]1C=C[C@@H](Cc2ccccc2)C=C1	0.000
COCOc1cccc(Cc2ccccc2)c1	0.227
C#C[C@@H]1CC[C@H](c2ccccc2)[C@@H](C(=O)O)C1	0.287
COCc1cccc(-c2ccc(OC)cc2)c1	0.419
C=C[C@@H](C#CC)O/C=C\c1ccc(OC)cc1	3.203
C#CC[C@@H](C=C)O/C=C\c1ccc(OC)cc1	3.203

C9H8N4O4S2 (±0.013 eV)

isomer	enthalpy above the lowest of these (eV)
NS(=O)(=O)c1nc(/C=N/c2ccc(/C=N\O)o2)cs1	0.000
NS(=O)(=O)c1nc(/C=N/c2ccc(/C=N/O)o2)cs1	0.036
NS(=O)(=O)c1nc(/C=N\c2ccc(/C=N/O)o2)cs1	0.085
NS(=O)(=O)c1nc(/C=N\c2ccc(/C=N\O)o2)cs1	0.207